# Conformers, calculated (isolated molecules, atoms numbered as in the SMILES, hydrogens last, from a machine-learned potential, ±0.4 kJ/mol)

## C=C(C)/C=C\c1ccc(N)cc1

conformer: shape | energy above the lowest (kJ/mol)
1: C1-C2-C4-C5 164°; C4-C5-C6-C7 135°; C8-C9-N10-H22 -156° | 0.00
2: C1-C2-C4-C5 180°; C4-C5-C6-C7 91°; C8-C9-N10-H22 -27° | 1.10
3: C1-C2-C4-C5 -48°; C4-C5-C6-C7 147°; C8-C9-N10-H22 156° | 1.79

## C=CB(O)O

1: C1-C2-B3-O4 180°; C2-B3-O4-H9 0°; C2-B3-O5-H10 -180° | 0.00
2: C1-C2-B3-O4 178°; C2-B3-O4-H9 -180°; C2-B3-O5-H10 0° | 0.72
3: C1-C2-B3-O4 179°; C2-B3-O4-H9 0°; C2-B3-O5-H10 0° | 9.88

## vinylcyclobutane (C=CC1CCC1)

conformer: shape; energy above the lowest (kJ/mol)
1: C1-C2-C3-C4 128°; 0.00
2: C1-C2-C3-C4 -131°; 4.13
3: C1-C2-C3-C4 53°; 8.40
4: C1-C2-C3-C4 51°; 15.79

## 1,3-butadiene (C=CC=C)

1: C1-C2-C3-C4 -180°; 0.00
2: C1-C2-C3-C4 -34°; 12.41

## C=C/C=C/B(O)O

conformer: shape | energy above the lowest (kJ/mol)
1: C1-C2-C3-C4 -179°; C3-C4-B5-O6 0°; C4-B5-O6-H13 180°; C4-B5-O7-H14 0° | 0.00
2: C1-C2-C3-C4 -29°; C3-C4-B5-O6 179°; C4-B5-O6-H13 -180°; C4-B5-O7-H14 0° | 14.47
3: C1-C2-C3-C4 -28°; C3-C4-B5-O6 -180°; C4-B5-O6-H13 179°; C4-B5-O7-H14 179° | 23.32

## C=C/C=C/Br

conformer: shape; energy above the lowest (kJ/mol)
1: C1-C2-C3-C4 180°; 0.00
2: C1-C2-C3-C4 38°; 12.04